# Geometry of COC(=O)C1([C@H](CCc2cc[nH]c2)/N=N/c2ccccc2)CC1, C18H21N3O2, computed (isolated molecules, Å, at the energy minimum)

Rotational constants (GHz): 0.248, 0.211, 0.136

44
COC(=O)C1([C@H](CCc2cc[nH]c2)/N=N/c2ccccc2)CC1 C18H21N3O2
H 1.36 -2.46 0.53
H -2.02 -2.75 -4.81
C 2.27 -1.95 0.27
C -1.56 -0.23 -2.68
H -0.53 2.11 2.29
C -2.17 -0.77 3.03
C -2.47 -1.06 -2.06
C 3.74 2.60 0.51
C 0.66 -0.14 -0.59
H -3.11 1.22 5.61
H 3.63 -1.71 -1.44
N -2.71 -2.13 -2.88
H -1.57 1.35 -1.26
H -0.57 -0.46 -4.68
C -1.36 0.13 2.35
N -0.76 -0.36 1.14
H -3.33 -2.89 -2.68
C -0.98 1.03 -2.12
N 0.08 0.40 0.64
O 2.73 1.66 0.12
C 2.09 -0.57 -0.33
H -2.30 -1.76 2.62
H -2.94 -0.98 -1.10
H 4.55 2.60 -0.21
H 3.25 3.56 0.54
H -1.06 1.83 -2.86
C -1.24 -0.84 -3.93
H 0.11 -1.05 -0.85
H -3.43 -1.08 4.74
C -1.17 1.43 2.83
C 0.49 0.87 -1.71
H 4.14 2.34 1.49
C -1.96 -2.01 -4.02
H 0.89 1.83 -1.39
C -2.62 0.91 4.70
C 2.59 -1.73 -1.17
H -1.67 2.81 4.39
C -2.80 -0.38 4.21
O 4.30 0.07 0.28
C -1.80 1.81 4.00
H 3.10 -2.07 0.95
C 3.16 0.39 0.05
H 1.90 -2.11 -1.91
H 1.07 0.54 -2.57